# Calculated effects of one substituent (isolated molecules, 298.15 K, ±2 kJ/mol)

## Bond dissociation enthalpy

{"substituent": "vinyl", "molecule": "C=CCNCC(C)=O", "product": "[CH2]C=C + CC(=O)C[NH]", "bond_dissociation_enthalpy_kj_per_mol": 286}
{"substituent": "ethynyl", "molecule": "C#CCNCC(C)=O", "product": "C#C[CH2] + CC(=O)C[NH]", "bond_dissociation_enthalpy_kj_per_mol": 297}
{"substituent": "phenyl", "molecule": "CC(=O)CNCc1ccccc1", "product": "CC(=O)C[NH] + [CH2]c1ccccc1", "bond_dissociation_enthalpy_kj_per_mol": 297}
{"substituent": "cyano", "molecule": "CC(=O)CNCC#N", "product": "CC(=O)C[NH] + [CH2]C#N", "bond_dissociation_enthalpy_kj_per_mol": 313}
{"substituent": "methylthio", "molecule": "CSCNCC(C)=O", "product": "[CH2]SC + CC(=O)C[NH]", "bond_dissociation_enthalpy_kj_per_mol": 325}
{"substituent": "dimethylamino", "molecule": "CC(=O)CNCN(C)C", "product": "CC(=O)C[NH] + [CH2]N(C)C", "bond_dissociation_enthalpy_kj_per_mol": 328}
{"substituent": "carboxy", "molecule": "CC(=O)CNCC(=O)O", "product": "CC(=O)C[NH] + [CH2]C(=O)O", "bond_dissociation_enthalpy_kj_per_mol": 330}
{"substituent": "mercapto", "molecule": "CC(=O)CNCS", "product": "CC(=O)C[NH] + [CH2]S", "bond_dissociation_enthalpy_kj_per_mol": 330}
{"substituent": "methoxycarbonyl", "molecule": "COC(=O)CNCC(C)=O", "product": "[CH2]C(=O)OC + CC(=O)C[NH]", "bond_dissociation_enthalpy_kj_per_mol": 331}
{"substituent": "amino", "molecule": "CC(=O)CNCN", "product": "CC(=O)C[NH] + [CH2]N", "bond_dissociation_enthalpy_kj_per_mol": 332}
{"substituent": "cyclopropyl", "molecule": "CC(=O)CNCC1CC1", "product": "CC(=O)C[NH] + [CH2]C1CC1", "bond_dissociation_enthalpy_kj_per_mol": 338}
{"substituent": "H", "molecule": "CNCC(C)=O", "product": "[CH3] + CC(=O)C[NH]", "bond_dissociation_enthalpy_kj_per_mol": 341}
{"substituent": "carbamoyl", "molecule": "CC(=O)CNCC(N)=O", "product": "CC(=O)C[NH] + [CH2]C(N)=O", "bond_dissociation_enthalpy_kj_per_mol": 341}
{"substituent": "methyl", "molecule": "CCNCC(C)=O", "product": "[CH2]C + CC(=O)C[NH]", "bond_dissociation_enthalpy_kj_per_mol": 345}
{"substituent": "benzyl", "molecule": "CC(=O)CNCCc1ccccc1", "product": "CC(=O)C[NH] + [CH2]Cc1ccccc1", "bond_dissociation_enthalpy_kj_per_mol": 349}
{"substituent": "aminomethyl", "molecule": "CC(=O)CNCCN", "product": "CC(=O)C[NH] + [CH2]CN", "bond_dissociation_enthalpy_kj_per_mol": 351}
{"substituent": "methoxy", "molecule": "COCNCC(C)=O", "product": "[CH2]OC + CC(=O)C[NH]", "bond_dissociation_enthalpy_kj_per_mol": 352}
{"substituent": "hydroxymethyl", "molecule": "CC(=O)CNCCO", "product": "CC(=O)C[NH] + [CH2]CO", "bond_dissociation_enthalpy_kj_per_mol": 357}
{"substituent": "acetoxy", "molecule": "CC(=O)CNCOC(C)=O", "product": "CC(=O)C[NH] + [CH2]OC(C)=O", "bond_dissociation_enthalpy_kj_per_mol": 363}
{"substituent": "methylsulfonyl", "molecule": "CC(=O)CNCS(C)(=O)=O", "product": "CC(=O)C[NH] + [CH2]S(C)(=O)=O", "bond_dissociation_enthalpy_kj_per_mol": 372}

{"substituent": "methylthio", "molecule": "C#CCOC(=O)C(O)SC", "product": "C#C[CH2] + CSC(O)C([O])=O", "bond_dissociation_enthalpy_kj_per_mol": 300}
{"substituent": "aminomethyl", "molecule": "C#CCOC(=O)C(O)CN", "product": "C#C[CH2] + NCC(O)C([O])=O", "bond_dissociation_enthalpy_kj_per_mol": 315}
{"substituent": "acetyl", "molecule": "C#CCOC(=O)C(O)C(C)=O", "product": "C#C[CH2] + CC(=O)C(O)C([O])=O", "bond_dissociation_enthalpy_kj_per_mol": 316}
{"substituent": "methoxycarbonyl", "molecule": "C#CCOC(=O)C(O)C(=O)OC", "product": "C#C[CH2] + COC(=O)C(O)C([O])=O", "bond_dissociation_enthalpy_kj_per_mol": 316}
{"substituent": "formyl", "molecule": "C#CCOC(=O)C(O)C=O", "product": "C#C[CH2] + [O]C(=O)C(O)C=O", "bond_dissociation_enthalpy_kj_per_mol": 318}
{"substituent": "acetamido", "molecule": "C#CCOC(=O)C(O)NC(C)=O", "product": "C#C[CH2] + CC(=O)NC(O)C([O])=O", "bond_dissociation_enthalpy_kj_per_mol": 319}
{"substituent": "carbamoyl", "molecule": "C#CCOC(=O)C(O)C(N)=O", "product": "C#C[CH2] + NC(=O)C(O)C([O])=O", "bond_dissociation_enthalpy_kj_per_mol": 319}
{"substituent": "acetoxy", "molecule": "C#CCOC(=O)C(O)OC(C)=O", "product": "C#C[CH2] + CC(=O)OC(O)C([O])=O", "bond_dissociation_enthalpy_kj_per_mol": 320}
{"substituent": "benzyl", "molecule": "C#CCOC(=O)C(O)Cc1ccccc1", "product": "C#C[CH2] + [O]C(=O)C(O)Cc1ccccc1", "bond_dissociation_enthalpy_kj_per_mol": 320}
{"substituent": "methyl", "molecule": "C#CCOC(=O)C(C)O", "product": "C#C[CH2] + CC(O)C([O])=O", "bond_dissociation_enthalpy_kj_per_mol": 321}
{"substituent": "ethyl", "molecule": "C#CCOC(=O)C(O)CC", "product": "C#C[CH2] + CCC(O)C([O])=O", "bond_dissociation_enthalpy_kj_per_mol": 322}
{"substituent": "carboxy", "molecule": "C#CCOC(=O)C(O)C(=O)O", "product": "C#C[CH2] + [O]C(=O)C(O)C(=O)O", "bond_dissociation_enthalpy_kj_per_mol": 322}
{"substituent": "isopropyl", "molecule": "C#CCOC(=O)C(O)C(C)C", "product": "C#C[CH2] + CC(C)C(O)C([O])=O", "bond_dissociation_enthalpy_kj_per_mol": 322}
{"substituent": "H", "molecule": "C#CCOC(=O)CO", "product": "C#C[CH2] + [O]C(=O)CO", "bond_dissociation_enthalpy_kj_per_mol": 324}
{"substituent": "vinyl", "molecule": "C#CCOC(=O)C(O)C=C", "product": "C#C[CH2] + C=CC(O)C([O])=O", "bond_dissociation_enthalpy_kj_per_mol": 324}
{"substituent": "hydroxymethyl", "molecule": "C#CCOC(=O)C(O)CO", "product": "C#C[CH2] + [O]C(=O)C(O)CO", "bond_dissociation_enthalpy_kj_per_mol": 326}
{"substituent": "trifluoromethyl", "molecule": "C#CCOC(=O)C(O)C(F)(F)F", "product": "C#C[CH2] + [O]C(=O)C(O)C(F)(F)F", "bond_dissociation_enthalpy_kj_per_mol": 329}
{"substituent": "methylsulfonyl", "molecule": "C#CCOC(=O)C(O)S(C)(=O)=O", "product": "C#C[CH2] + CS(=O)(=O)C(O)C([O])=O", "bond_dissociation_enthalpy_kj_per_mol": 331}
{"substituent": "nitro", "molecule": "C#CCOC(=O)C(O)[N+](=O)[O-]", "product": "C#C[CH2] + [O]C(=O)C(O)[N+](=O)[O-]", "bond_dissociation_enthalpy_kj_per_mol": 331}
{"substituent": "cyano", "molecule": "C#CCOC(=O)C(O)C#N", "product": "C#C[CH2] + N#CC(O)C([O])=O", "bond_dissociation_enthalpy_kj_per_mol": 333}

## Proton affinity

{"substituent": "fluoro", "molecule": "O=Cc1ccc(F)nn1", "product": "O=Cc1ccc(F)[nH+]n1", "proton_affinity_kj_per_mol": 848}
{"substituent": "trifluoromethyl", "molecule": "O=Cc1ccc(C(F)(F)F)nn1", "product": "O=Cc1ccc(C(F)(F)F)[nH+]n1", "proton_affinity_kj_per_mol": 849}
{"substituent": "chloro", "molecule": "O=Cc1ccc(Cl)nn1", "product": "O=Cc1ccc(Cl)[nH+]n1", "proton_affinity_kj_per_mol": 868}
{"substituent": "bromo", "molecule": "O=Cc1ccc(Br)nn1", "product": "O=Cc1ccc(Br)[nH+]n1", "proton_affinity_kj_per_mol": 873}
{"substituent": "acetyl", "molecule": "CC(=O)c1ccc(C=O)nn1", "product": "CC(=O)c1ccc(C=O)n[nH+]1", "proton_affinity_kj_per_mol": 884}
{"substituent": "mercapto", "molecule": "O=Cc1ccc(S)nn1", "product": "O=Cc1ccc(S)[nH+]n1", "proton_affinity_kj_per_mol": 885}
{"substituent": "H", "molecule": "O=Cc1cccnn1", "product": "O=Cc1ccc[nH+]n1", "proton_affinity_kj_per_mol": 886}
{"substituent": "ethynyl", "molecule": "C#Cc1ccc(C=O)nn1", "product": "C#Cc1ccc(C=O)n[nH+]1", "proton_affinity_kj_per_mol": 895}
{"substituent": "methoxy", "molecule": "COc1ccc(C=O)nn1", "product": "COc1ccc(C=O)n[nH+]1", "proton_affinity_kj_per_mol": 897}
{"substituent": "methoxycarbonyl", "molecule": "COC(=O)c1ccc(C=O)nn1", "product": "COC(=O)c1ccc(C=O)n[nH+]1", "proton_affinity_kj_per_mol": 902}
{"substituent": "methyl", "molecule": "Cc1ccc(C=O)nn1", "product": "Cc1ccc(C=O)n[nH+]1", "proton_affinity_kj_per_mol": 909}
{"substituent": "acetoxy", "molecule": "CC(=O)Oc1ccc(C=O)nn1", "product": "CC(=O)Oc1ccc(C=O)n[nH+]1", "proton_affinity_kj_per_mol": 909}
{"substituent": "vinyl", "molecule": "C=Cc1ccc(C=O)nn1", "product": "C=Cc1ccc(C=O)n[nH+]1", "proton_affinity_kj_per_mol": 909}
{"substituent": "hydroxymethyl", "molecule": "O=Cc1ccc(CO)nn1", "product": "O=Cc1ccc(CO)[nH+]n1", "proton_affinity_kj_per_mol": 916}
{"substituent": "cyclopropyl", "molecule": "O=Cc1ccc(C2CC2)nn1", "product": "O=Cc1ccc(C2CC2)[nH+]n1", "proton_affinity_kj_per_mol": 919}
{"substituent": "acetamido", "molecule": "CC(=O)Nc1ccc(C=O)nn1", "product": "CC(=O)Nc1ccc(C=O)n[nH+]1", "proton_affinity_kj_per_mol": 923}
{"substituent": "phenyl", "molecule": "O=Cc1ccc(-c2ccccc2)nn1", "product": "O=Cc1ccc(-c2ccccc2)[nH+]n1", "proton_affinity_kj_per_mol": 924}
{"substituent": "benzyl", "molecule": "O=Cc1ccc(Cc2ccccc2)nn1", "product": "O=Cc1ccc(Cc2ccccc2)[nH+]n1", "proton_affinity_kj_per_mol": 933}
{"substituent": "aminomethyl", "molecule": "NCc1ccc(C=O)nn1", "product": "NCc1ccc(C=O)n[nH+]1", "proton_affinity_kj_per_mol": 939}
{"substituent": "dimethylamino", "molecule": "CN(C)c1ccc(C=O)nn1", "product": "CN(C)c1ccc(C=O)n[nH+]1", "proton_affinity_kj_per_mol": 947}